# Calculated enthalpies of isomers (isolated molecules, 298.15 K)

## C5H7F3O2S (±0.2 kcal/mol)

isomer	enthalpy above the lowest of these (kcal/mol)
C[S@@](=O)[C@H]1C[C@H]1OC(F)(F)F	4.0
C[S@@](=O)[C@@H]1C[C@H]1OC(F)(F)F	0.4
C[S@@](=O)[C@H]1C[C@@H]1OC(F)(F)F	0.0
C[S@@](=O)[C@@H]1C[C@@H]1OC(F)(F)F	3.5

## C12H13N5O4S (±0.3 kcal/mol)

isomer	enthalpy above the lowest of these (kcal/mol)
COC(=O)c1cc(/N=C/N(c2ncns2)[C@@H](C)C(N)=O)co1	0.0
COC(=O)c1cc(/N=C\N(c2ncns2)[C@@H](C)C(N)=O)co1	10.0

## C7H10FNS (±0.5 kcal/mol)

isomer	enthalpy above the lowest of these (kcal/mol)
NCC[C@@H](F)c1cccs1	9.8
CS[C@@H]1[C@@H](F)CC[C@@H]1C#N	7.7
CN(C)c1ccc(CF)s1	20.9
CC(C)(C)c1nc(F)cs1	0.0
NC[C@@H](CF)c1cccs1	9.9
CC(C)(C)c1csc(F)n1	1.3

## C13H17F3N2O4S (±1 kcal/mol)

isomer	enthalpy above the lowest of these (kcal/mol)
CO[C@@H]1CC[C@H](OC(F)(F)F)C[C@H]1S(=O)(=O)c1ccc(N)nc1	0.0
CN[C@@H]1CCS[C@@H](CCc2ccc([N+](=O)[O-])o2)[C@@H]1OC(F)(F)F	73.8

## C6H12N2O2 (±0.2 kcal/mol)

isomer	enthalpy above the lowest of these (kcal/mol)
N[C@@H]1CNC[C@@H](C(=O)O)C1	0.0
N[C@@H]1CNC[C@H](C(=O)O)C1	0.8

## C16H21NO5S2 (±0.3 kcal/mol)

isomer	enthalpy above the lowest of these (kcal/mol)
COC(=O)[C@@H]1OC[C@H](SC)[C@@H](C(=O)Oc2cccc(N(C)C)c2)S1	0.0
COC(=O)[C@@H]1OC[C@H](SC)[C@H](C(=O)Oc2cccc(N(C)C)c2)S1	0.9
COC(=O)[C@@H]1OC[C@@H](SC)[C@@H](C(=O)Oc2cccc(N(C)C)c2)S1	1.6
COC(=O)[C@@H]1OC[C@@H](SC)[C@H](C(=O)Oc2cccc(N(C)C)c2)S1	1.4

## C7H9N3O2 (±0.2 kcal/mol)

isomer	enthalpy above the lowest of these (kcal/mol)
CC(=O)N[C@@H]1NC(=O)[C@@H]1CC#N	0.0
CC(=O)N[C@@H]1NC(=O)[C@H]1CC#N	0.9

## C12H18OSSi (±0.7 kcal/mol)

isomer	enthalpy above the lowest of these (kcal/mol)
C=CO[C@@H](/C=C/[Si](C)(C)C)c1cccs1	40.4
C=C[C@@H](O/C=C\c1cccs1)[Si](C)(C)C	38.1
C[Si](C)(C)COC(=S)Cc1ccccc1	9.6
C[Si](C)(C)[C@@H]1CC[C@H](c2cccs2)C1=O	0.0